## Isomers (calculated, isolated molecules, 298.15 K)

### C13H22 (±0.2 kcal/mol)

isomer,relative enthalpy (kcal/mol)
C1CC[C@H]2C[C@H]3CCC[C@H]3[C@@H]2CC1,0.0
C1CC[C@H]2C[C@H]3CCC[C@H]3[C@H]2CC1,2.6
C1CC[C@H]2C[C@H]3CCC[C@@H]3[C@H]2CC1,7.0
C1CC[C@H]2C[C@@H]3CCC[C@H]3[C@H]2CC1,9.2

### C9H15N (±0.5 kcal/mol)

isomer,relative enthalpy (kcal/mol)
CC[C@H]1CCCC[C@H]1C#N,0.0
CC(C)[C@H]1CCC[C@H]1C#N,4.3
C#C[C@H]1CCC[C@@H](CN)C1,40.5
C#C[C@H]1CCC[C@@H]1N(C)C,56.1

### C10H14N4O3S (±0.8 kcal/mol)

isomer,relative enthalpy (kcal/mol)
COc1nncn1C[C@H](O)Cc1cnsc1CO,0.0
CSc1c[nH]cc1N(/C=C/N(O)C(N)=O)C(C)=O,0.3
CS(=O)(=O)c1cc(NC(=O)C2CCCC2)nnn1,10.8
NS(=O)(=O)[C@H]1C[C@]2(/C=N/c3ncon3)CCC[C@H]12,18.2
CS(=O)(=O)c1cnc(C(=O)[C@H]2CCCCN2)nn1,22.0
CC(=O)[C@H](/C=C/N1CCCOC1)Oc1nnsn1,28.1
C[C@H](n1ccnn1)[C@]1([N+](=O)[O-])CO[C@H]2CSC[C@H]21,61.7

### C10H11NO2 (±0.2 kcal/mol)

isomer,relative enthalpy (kcal/mol)
O=C(O)[C@H]1CC[C@@H]1c1ccncc1,0.0
O=C(O)[C@H]1CC[C@H]1c1ccncc1,1.3

### C9H14ClP (±0.2 kcal/mol)

isomer,relative enthalpy (kcal/mol)
CP(C)[C@@H]1C=C[C@H](CCl)C=C1,0.0
CP(C)[C@@H]1C=C[C@@H](CCl)C=C1,0.1

### C9H14O2 (±0.2 kcal/mol)

isomer,relative enthalpy (kcal/mol)
C[C@H]1CCC=C[C@@H]1CC(=O)O,0.0
C[C@H]1CCC=C[C@H]1CC(=O)O,0.9

### C5H3N3O4 (±0.5 kcal/mol)

isomer,relative enthalpy (kcal/mol)
O=C(O)c1cnc([N+](=O)[O-])cn1,0.0
O=C(O)c1ccc([N+](=O)[O-])nn1,17.4
O=[N+]([O-])c1ccc([N+](=O)[O-])nc1,69.2
O=[N+]([O-])c1cncc([N+](=O)[O-])c1,69.7

### C4H6ClN (±0.3 kcal/mol)

isomer,relative enthalpy (kcal/mol)
C[C@H](Cl)CC#N,0.0
N#CCCCCl,1.4
C[C@H](C#N)CCl,2.3
CC[C@H](Cl)C#N,5.6
C#CC[C@H](N)Cl,34.6
C#CCNCCl,44.6